Electron affinities of radicals (computed, gas phase, 298.15 K, machine-learned potential, ±0.02 eV):

radical            anion               electron affinity (eV)
[CH2]C(=O)OCCCCOC  [CH2-]C(=O)OCCCCOC  1.869
COCCCC[S]          COCCCC[S-]          2.069